# Calculated conformers (gas phase, atoms numbered as in the SMILES, hydrogens last, ±0.4 kJ/mol)

## C1C[C@@H]2N[C@@H]3SCC[C@H]3[C@H]2CS1

conformer: shape | energy above the lowest (kJ/mol)
1: N4 on C3 equatorial; C9 on C10 equatorial | 0.00
2: differs in other angles | 8.06

## C=CCC[SiH2]c1ccc(Cl)cc1

1: C1-C2-C3-C4 125°; C2-C3-C4-Si5 -63°; C3-C4-Si5-C6 -50°; C4-Si5-C6-C7 102° | 0.00
2: C1-C2-C3-C4 119°; C2-C3-C4-Si5 179°; C3-C4-Si5-C6 59°; C4-Si5-C6-C7 75° | 1.16
3: C1-C2-C3-C4 -119°; C2-C3-C4-Si5 -179°; C3-C4-Si5-C6 60°; C4-Si5-C6-C7 79° | 1.19
4: C1-C2-C3-C4 0°; C2-C3-C4-Si5 -180°; C3-C4-Si5-C6 -60°; C4-Si5-C6-C7 104° | 1.33
5: C1-C2-C3-C4 118°; C2-C3-C4-Si5 180°; C3-C4-Si5-C6 180°; C4-Si5-C6-C7 -86° | 2.82